## Calculated vibrations (isolated molecules, harmonic)

### N[C@H]1CNC[C@H]1CNc1cscc1C(=O)O, C10H15N3O2S

Vibrational wavenumbers, cm⁻¹: 26, 37, 52, 68, 75, 139, 163, 170, 188, 242, 277, 288, 318, 336, 382, 424, 436, 467, 530, 570, 577, 580, 603, 639, 657, 682, 687, 700, 782, 807, 822, 832, 834, 878, 896, 916, 933, 946, 966, 1020, 1044, 1052, 1082, 1111, 1134, 1143, 1167, 1183, 1204, 1225, 1238, 1244, 1268, 1293, 1318, 1335, 1339, 1352, 1363, 1382, 1406, 1417, 1439, 1474, 1479, 1498, 1506, 1528, 1556, 1598, 1654, 1770, 2976, 3000, 3016, 3042, 3044, 3064, 3106, 3110, 3262, 3264, 3488, 3522, 3568, 3577, 3779
Zero-point energy: 673 kJ/mol
Entropy at 298.15 K (vibrations below 60 cm^-1 counted as 60): 523.7 J/(mol K)
Rotational constants (GHz): 0.873, 0.235, 0.201

### N[C@H]1CNC[C@@H]1OC(F)(F)F, C5H9F3N2O

Vibrational wavenumbers, cm⁻¹: 37, 46, 75, 150, 205, 257, 277, 333, 364, 433, 463, 518, 612, 636, 664, 666, 752, 852, 855, 879, 890, 940, 954, 1000, 1022, 1058, 1086, 1130, 1139, 1178, 1200, 1236, 1267, 1281, 1322, 1328, 1336, 1339, 1381, 1388, 1422, 1478, 1487, 1502, 1661, 3043, 3045, 3063, 3116, 3125, 3141, 3503, 3521, 3589
Zero-point energy: 414 kJ/mol
Entropy at 298.15 K (vibrations below 60 cm^-1 counted as 60): 420.5 J/(mol K)
Rotational constants (GHz): 1.942, 0.732, 0.648

### N[C@H]1CNC[C@H]2C[C@H]([N+](=O)[O-])CC[C@@H]21, C9H17N3O2

Vibrational wavenumbers, cm⁻¹: 22, 69, 81, 161, 173, 234, 248, 268, 342, 356, 364, 372, 407, 423, 448, 484, 510, 531, 568, 580, 609, 779, 802, 835, 850, 858, 865, 903, 918, 957, 976, 978, 1018, 1035, 1074, 1084, 1099, 1103, 1127, 1153, 1168, 1185, 1194, 1205, 1210, 1257, 1259, 1289, 1301, 1322, 1334, 1344, 1358, 1361, 1367, 1382, 1389, 1396, 1403, 1408, 1425, 1433, 1475, 1482, 1489, 1498, 1507, 1509, 1602, 1656, 2907, 2916, 2946, 3014, 3035, 3039, 3043, 3047, 3074, 3077, 3080, 3113, 3115, 3119, 3485, 3545, 3575
Zero-point energy: 718 kJ/mol
Entropy at 298.15 K (vibrations below 60 cm^-1 counted as 60): 457.8 J/(mol K)
Rotational constants (GHz): 1.183, 0.491, 0.405

### N[C@H]1CNCN[C@]1(Br)C(F)(F)F, C5H9BrF3N3

Vibrational wavenumbers, cm⁻¹: 74, 109, 151, 156, 180, 218, 244, 264, 297, 317, 328, 389, 429, 481, 490, 516, 581, 590, 630, 720, 774, 811, 819, 845, 957, 970, 997, 1047, 1090, 1143, 1163, 1177, 1194, 1213, 1246, 1254, 1269, 1329, 1347, 1359, 1379, 1412, 1428, 1489, 1502, 1508, 1518, 1652, 3022, 3043, 3051, 3101, 3124, 3504, 3518, 3552, 3598
Zero-point energy: 422 kJ/mol
Entropy at 298.15 K (vibrations below 60 cm^-1 counted as 60): 440.7 J/(mol K)
Rotational constants (GHz): 0.829, 0.681, 0.568